Calculated positions (Å), displacements from the relaxed shape (Å), forces (eV/Å, ±0.009) and work on the way back, half of force times distance (eV), a distorted molecule. Atoms in the order of the SMILES, hydrogens last

C=C(CO/C=C/C#CC)C(C)=O:

atom x y z dx dy dz Fx Fy Fz work
C1 2.337 0.427 -2.097 -0.011 0.017 0.007 1.295 -0.398 -0.916 0.014
C2 1.123 -0.088 -2.010 0.017 -0.008 0.059 -0.676 -0.157 -2.855 0.089
C3 0.257 -0.116 -0.804 -0.007 -0.010 0.027 0.773 1.061 -0.240 0.011
O4 1.033 0.544 0.286 0.037 0.091 0.044 -0.697 -1.818 -3.559 0.174
C5 0.370 0.502 1.392 0.008 -0.001 -0.040 0.723 1.313 4.320 0.084
C6 -0.841 0.029 1.709 0.042 -0.050 0.002 -0.921 0.438 -0.333 0.031
C7 -1.441 0.248 2.993 -0.022 0.051 -0.028 -0.251 -0.372 2.325 0.039
C8 -1.868 0.297 4.155 0.033 0.014 0.028 0.558 -0.196 -2.891 0.033
C9 -2.490 0.352 5.470 -0.013 -0.034 0.007 3.234 2.132 -0.865 0.060
C10 0.479 -0.607 -3.340 0.043 0.043 -0.071 -2.373 -0.932 2.370 0.155
C11 1.123 -0.651 -4.664 -0.048 0.035 -0.080 1.189 -1.732 0.660 0.085
O12 -0.657 -1.078 -3.242 0.042 0.000 -0.073 0.676 0.480 0.271 -0.004
H13 2.813 0.809 -1.225 0.006 -0.008 -0.008 0.410 0.334 0.320 0.001
H14 2.929 0.327 -3.046 0.007 -0.084 -0.026 -0.727 0.353 1.127 0.032
H15 -0.015 -1.160 -0.633 0.010 -0.025 -0.036 0.092 0.188 0.701 0.015
H16 -0.664 0.464 -0.979 -0.006 0.007 0.016 0.314 -0.238 0.145 0.001
H17 1.001 0.972 2.204 0.011 0.027 0.014 -0.926 -0.557 -0.787 0.018
H18 -1.491 -0.333 0.926 0.018 0.030 -0.021 -0.040 -0.251 0.096 0.005
H19 -2.644 -0.567 5.857 0.000 0.034 -0.034 -0.401 -2.970 1.306 0.073
H20 -3.356 0.883 5.467 0.075 -0.026 0.033 -2.686 1.382 -0.279 0.123
H21 -1.826 0.939 6.112 -0.014 0.005 -0.015 0.008 -0.349 0.197 0.002
H22 0.479 -1.213 -5.375 -0.045 -0.076 -0.046 0.380 1.008 0.459 0.057
H23 1.431 0.343 -4.880 -0.015 0.023 0.017 0.334 0.624 -0.988 0.004
H24 2.018 -1.294 -4.467 -0.070 -0.026 0.028 -0.289 0.657 -0.588 0.007

Sum of the work: 1.109 eV. Energy above the relaxed shape: 1.105 eV